## Calculated enthalpies of isomers (gas phase, 298.15 K)

### C5H10ClNS (±0.18 kcal/mol)

isomer: enthalpy above the lowest of these (kcal/mol)
- CN(/C=C/CCl)CS: 0.0
- CN(/C=C\CCl)CS: 3.5

### C5H6F3NO3 (±0.5 kcal/mol)

- O=C(O)CC(=O)NCC(F)(F)F: 0.0
- O=C(O)CNC(=O)CC(F)(F)F: 1.2
- O=CCNC(=O)COC(F)(F)F: 26.6
- CO/C=N/C(=O)COC(F)(F)F: 41.1

### C12H15Br (±0.2 kcal/mol)

- Br[C@@H]1CCC[C@@H]1Cc1ccccc1: 0.0
- Br[C@@H]1CCC[C@H]1Cc1ccccc1: 0.6

### C4H9NO2 (±0.17 kcal/mol)

- OC[C@@H]1C[N@@]1CO: 0.0
- OC[C@@H]1C[N@]1CO: 1.7